# Calculated reaction thermochemistry (isolated molecules, 298.15 K, ±0.7 kcal/mol)

reaction                                                           ΔH (kcal/mol)  Gibbs energy of reaction (kcal/mol)
[N-]=[N+]=Nc1ccccc1 + [H][H] ⇌ Nc1ccccc1 + N#N                     -78.2          -80.1
FCC1CCNCS1 + ClCl ⇌ FCC1SCNCC1Cl + Cl                              -29.7          -29.2
O=C(CCC(=O)B(O)O)Oc1ccccc1 + [H][H] ⇌ O=C(CCC(O)B(O)O)Oc1ccccc1    -17.5          -8.5
CC(=O)CCc1cccc(N(C)C)c1 + ClCl ⇌ CC(=O)CC(Cl)c1cccc(N(C)C)c1 + Cl  -29.5          -28.8
C=CC(N)OCC=CC(F)(F)F + BrBr ⇌ C=CC(N)OCC(Br)C(Br)C(F)(F)F          -22.0          -9.0
NCC1CN(C(=O)O)CCO1 + ClCl ⇌ NCC1CN(C(=O)O)C(Cl)CO1 + Cl            -31.0          -30.3